**Isomers (calculated, gas phase, 298.15 K)**

C7H11NS (±0.8 kJ/mol)

{"isomer": "C=C[C@]12CNC[C@@H]1SC2", "enthalpy_above_the_lowest_of_these_kj_per_mol": 108.6}
{"isomer": "C=C[C@]12CNC[C@H]1SC2", "enthalpy_above_the_lowest_of_these_kj_per_mol": 0.0}

C11H10N2O2 (±3 kJ/mol)

{"isomer": "O=c1cc(Cc2ccccc2)[nH]c(=O)[nH]1", "enthalpy_above_the_lowest_of_these_kj_per_mol": 10.9}
{"isomer": "CO[C@H]1C(=O)N[C@@H]1c1ccc(C#N)cc1", "enthalpy_above_the_lowest_of_these_kj_per_mol": 246.8}
{"isomer": "N#Cc1ccc([C@H]2C(=O)N[C@@H]2CO)cc1", "enthalpy_above_the_lowest_of_these_kj_per_mol": 198.5}
{"isomer": "Cc1ccc(-c2cc(=O)[nH]c(=O)[nH]2)cc1", "enthalpy_above_the_lowest_of_these_kj_per_mol": 0.0}
{"isomer": "C=CN[C@H](C(=O)O)c1ccc(C#N)cc1", "enthalpy_above_the_lowest_of_these_kj_per_mol": 170.7}
{"isomer": "N#CCC(=O)CCC(=O)c1ccncc1", "enthalpy_above_the_lowest_of_these_kj_per_mol": 190.8}
{"isomer": "N#CCC(=O)CC(=O)c1ccc(N)cc1", "enthalpy_above_the_lowest_of_these_kj_per_mol": 156.4}
{"isomer": "N#Cc1ccc(C(=O)CC(=O)CN)cc1", "enthalpy_above_the_lowest_of_these_kj_per_mol": 183.6}
{"isomer": "C=C/C=C(\\C(N)=O)C(=O)c1ccncc1", "enthalpy_above_the_lowest_of_these_kj_per_mol": 203.1}
{"isomer": "C=C/C=C(/C(=O)C(N)=O)c1ccncc1", "enthalpy_above_the_lowest_of_these_kj_per_mol": 214.1}
{"isomer": "N#CC[C@H]1NC(=O)[C@H]1Oc1ccccc1", "enthalpy_above_the_lowest_of_these_kj_per_mol": 236.7}
{"isomer": "N#Cc1ccc([C@H]2NC(=O)[C@@H]2CO)cc1", "enthalpy_above_the_lowest_of_these_kj_per_mol": 194.1}

C9H14O (±1.9 kJ/mol)

{"isomer": "CC(=O)/C=C/CC1CCC1", "enthalpy_above_the_lowest_of_these_kj_per_mol": 0.0}
{"isomer": "C#CCO/C=C/C(C)(C)C", "enthalpy_above_the_lowest_of_these_kj_per_mol": 139.5}

C2H4N6OS (±0.8 kJ/mol)

{"isomer": "NN/C(=N/O)c1nnsn1", "enthalpy_above_the_lowest_of_these_kj_per_mol": 7.4}
{"isomer": "NN/C(=N\\O)c1nnsn1", "enthalpy_above_the_lowest_of_these_kj_per_mol": 0.0}

C15H25NO2 (±1.2 kJ/mol)

{"isomer": "CC(=O)[C@]12CCC[C@@H](NO)[C@]13CCCCC[C@H]3C2", "enthalpy_above_the_lowest_of_these_kj_per_mol": 33.5}
{"isomer": "CC(=O)[C@]12CCC[C@H](NO)[C@]13CCCCC[C@@H]3C2", "enthalpy_above_the_lowest_of_these_kj_per_mol": 0.0}
{"isomer": "CC(=O)[C@]12CCC[C@H](NO)[C@@]13CCCCC[C@H]3C2", "enthalpy_above_the_lowest_of_these_kj_per_mol": 67.1}
{"isomer": "CC(=O)[C@]12CCC[C@H](NO)[C@@]13CCCCC[C@@H]3C2", "enthalpy_above_the_lowest_of_these_kj_per_mol": 140.4}

C6H7NO2S (±1.9 kJ/mol)

{"isomer": "CS(=O)(=O)/C=C/C=C/C#N", "enthalpy_above_the_lowest_of_these_kj_per_mol": 98.6}
{"isomer": "CS(=O)(=O)CC#CCC#N", "enthalpy_above_the_lowest_of_these_kj_per_mol": 169.2}
{"isomer": "C[S@](=O)[C@H](C=O)/C=C\\C#N", "enthalpy_above_the_lowest_of_these_kj_per_mol": 129.4}
{"isomer": "CSCC(=O)C(=O)CC#N", "enthalpy_above_the_lowest_of_these_kj_per_mol": 12.0}
{"isomer": "C#C/N=C/C=C/S(C)(=O)=O", "enthalpy_above_the_lowest_of_these_kj_per_mol": 267.4}
{"isomer": "N#CCCC(=O)C(=O)CS", "enthalpy_above_the_lowest_of_these_kj_per_mol": 0.0}